Tautomeric equilibria (computed, isolated molecules, 298.15 K, ±0.5 kcal/mol):

tautomer A,tautomer B,ΔH (A to B) (kcal/mol),ΔG (A to B) (kcal/mol)
CC(=O)Oc1nc(S)c[nH]1,CC(=O)Oc1ncc(S)[nH]1,-0.5,-0.3
CC(=O)Oc1nc(S)c[nH]1,C=C(O)OC1=NC(=S)CN1,25.6,26.7
CC(=O)Oc1nc(S)c[nH]1,C=C(O)Oc1nc(S)c[nH]1,22.1,22.9
CC(=O)CCCCCC(C)(C)C,CC(O)=CCCCCC(C)(C)C,10.5,11.6
CC(=O)CCCCCC(C)(C)C,C=C(O)CCCCCC(C)(C)C,11.9,12.9
C=CCC(=O)N(C)CC(=O)OC,C=CC=C(O)N(C)C=C(O)OC,44.0,43.3
C=CCC(=O)N(C)CC(=O)OC,C=CC=C(O)N(C)CC(=O)OC,17.9,18.5
C=CCC(=O)N(C)CC(=O)OC,C=CCC(=O)N(C)C=C(O)OC,22.5,22.4
C#CC(C#C)NC(=O)c1ccccc1,C#CC(C#C)N=C(O)c1ccccc1,12.2,12.4